Computed bond dissociation enthalpies of CCCCCSC (gas phase, 298.15 K, ±0.019 eV):

bond: radicals formed, bond dissociation enthalpy (eV)
- C-C: [CH3] + [CH2]CCCSC, 3.878
- C-C: [CH2]C + [CH2]CCSC, 3.835
- C-C: [CH2]CC + [CH2]CSC, 3.814
- C-C: [CH2]CCC + [CH2]SC, 3.526
- C-S: [CH2]CCCC + C[S], 3.151
- C-S: CCCCC[S] + [CH3], 3.167
- C-H: [CH2]CCCCSC + [H], 4.399
- C-H: C[CH]CCCSC + [H], 4.280
- C-H: CC[CH]CCSC + [H], 4.290
- C-H: CCC[CH]CSC + [H], 4.225
- C-H: CCCC[CH]SC + [H], 4.016
- C-H: [CH2]SCCCCC + [H], 4.040